## Isomers (computed, gas phase, 298.15 K)

### C16H26N2O2SSi (±0.3 kcal/mol)

| isomer | ΔH relative to the lowest isomer listed (kcal/mol) |
| --- | --- |
| C[C@@H]1C[C@@](C)([N+](=O)[O-])[C@H](Sc2ccccn2)C[C@H]1[Si](C)(C)C | 0.0 |
| C[C@@H]1C[C@@](C)([N+](=O)[O-])[C@@H](Sc2ccccn2)C[C@H]1[Si](C)(C)C | 0.1 |
| C[C@@H]1C[C@@](C)([N+](=O)[O-])[C@@H](Sc2ccccn2)C[C@@H]1[Si](C)(C)C | 1.0 |
| C[C@@H]1C[C@](C)([N+](=O)[O-])[C@@H](Sc2ccccn2)C[C@@H]1[Si](C)(C)C | 1.5 |

### C15H18N2O3S2 (±0.3 kcal/mol)

| isomer | ΔH relative to the lowest isomer listed (kcal/mol) |
| --- | --- |
| CN[C@@H]1C[C@@H](O[C@@H](C=O)c2ccsc2)[C@H](Cc2cocn2)S1 | 0.0 |
| CN[C@@H]1C[C@@H](O[C@H](C=O)c2ccsc2)[C@@H](Cc2cocn2)S1 | 0.4 |
| CN[C@@H]1C[C@@H](O[C@@H](C=O)c2ccsc2)[C@@H](Cc2cocn2)S1 | 0.9 |
| CN[C@@H]1C[C@@H](O[C@H](C=O)c2ccsc2)[C@H](Cc2cocn2)S1 | 1.0 |

### C7H12ClNO (±0.2 kcal/mol)

| isomer | ΔH relative to the lowest isomer listed (kcal/mol) |
| --- | --- |
| CN(/C=C/CCl)C[C@@H]1CO1 | 0.0 |
| CN(/C=C\CCl)C[C@@H]1CO1 | 3.6 |

### C6H10N2O4S (±0.2 kcal/mol)

| isomer | ΔH relative to the lowest isomer listed (kcal/mol) |
| --- | --- |
| C=C[C@@H](N/C=C\[N+](=O)[O-])S(C)(=O)=O | 0.0 |
| C=C[C@@H](N/C=C/[N+](=O)[O-])S(C)(=O)=O | 5.6 |

### C17H12N4O2S (±1 kcal/mol)

| isomer | ΔH relative to the lowest isomer listed (kcal/mol) |
| --- | --- |
| O=C(CNc1ccc2nccnc2c1)Oc1cccc2ncsc12 | 0.0 |
| O=C(Cc1ccc(Oc2ncsn2)cc1)c1cccc2nc[nH]c12 | 1.1 |
| C[C@@H](c1ccccc1C(=O)O)c1cnnc2c1cnc1ncsc12 | 7.6 |

### C7H10F2O4 (±0.6 kcal/mol)

| isomer | ΔH relative to the lowest isomer listed (kcal/mol) |
| --- | --- |
| C[C@@H](CC(F)F)OC(=O)CC(=O)O | 0.0 |
| CC(=O)O[C@@H](O)CC(=O)CC(F)F | 11.1 |
| O=C(CCCO)OC(=O)CC(F)F | 15.4 |
| CC(=O)CCOC(=O)OCC(F)F | 19.1 |

### C14H16N4O3 (±0.3 kcal/mol)

| isomer | ΔH relative to the lowest isomer listed (kcal/mol) |
| --- | --- |
| C=C[C@@H]1NCC[C@@]1(C#N)C(=O)Oc1ccc(O)cc1NN | 0.0 |
| C=C[C@@H]1NCC[C@]1(C#N)C(=O)Oc1ccc(O)cc1NN | 1.2 |

### C10H18O (±0.2 kcal/mol)

| isomer | ΔH relative to the lowest isomer listed (kcal/mol) |
| --- | --- |
| CO/C=C(/C1CC1)C(C)(C)C | 0.0 |
| CO/C=C(\C1CC1)C(C)(C)C | 0.1 |